Heats of reaction (calculated, gas phase, 298.15 K, ±3 kJ/mol):

reaction	type	heat of reaction (kJ/mol)	Gibbs energy of reaction (kJ/mol)
C=Cc1cc(C=O)nc(Cl)n1 + water, O = CC(O)c1cc(C=O)nc(Cl)n1	addition of water to the C=C bond	-43.2	4.0
C=Cc1cc(C=O)nc(Cl)n1 + bromine, BrBr = O=Cc1cc(C(Br)CBr)nc(Cl)n1	addition of bromine to the C=C bond	-104.1	-55.0
C=Cc1cc(C=O)nc(Cl)n1 + nitric acid, O[N+](=O)[O-] = C=Cc1nc(Cl)nc(C=O)c1[N+](=O)[O-] + water, O	nitration of the aromatic ring with nitric acid	-75.3	-69.8
C=Cc1cc(C=O)nc(Cl)n1 + hydrogen bromide, Br = CC(Br)c1cc(C=O)nc(Cl)n1	addition of hydrogen bromide to the C=C bond	-61.7	-16.3
C=Cc1cc(C=O)nc(Cl)n1 + chlorine, ClCl = C=Cc1nc(Cl)nc(C=O)c1Cl + hydrogen chloride, Cl	chlorination of the aromatic ring	-94.1	-92.4
C=Cc1cc(C=O)nc(Cl)n1 + hydrogen chloride, Cl = O=Cc1cc(CCCl)nc(Cl)n1	addition of hydrogen chloride to the C=C bond	-54.1	-9.0
C=Cc1cc(C=O)nc(Cl)n1 + hydrogen chloride, Cl = CC(Cl)c1cc(C=O)nc(Cl)n1	addition of hydrogen chloride to the C=C bond	-54.5	-9.4
C=Cc1cc(C=O)nc(Cl)n1 + water, O = O=Cc1cc(CCO)nc(Cl)n1	addition of water to the C=C bond	-35.4	12.8
CC(=O)N(C)CBr + water, O = acetic acid, CC(=O)O + CNCBr	hydrolysis of the C(=O)-N bond	7.8	0.9
CC(=O)N(C)CBr + chlorine, ClCl = CN(CBr)C(=O)CCl + hydrogen chloride, Cl	chlorination of a saturated carbon	-100.7	-98.5
CC(=O)N(C)CBr + ammonia, N = CC(=O)N(C)CN + hydrogen bromide, Br	exchange of bromine for amino	17.4	19.3
CC(=O)N(C)CBr + hydrogen chloride, Cl = CC(=O)N(C)CCl + hydrogen bromide, Br	exchange of bromine for chlorine	10.6	10.2
CC(=O)N(C)CBr + chlorine, ClCl = CC(=O)N(C)C(Cl)Br + hydrogen chloride, Cl	chlorination of a saturated carbon	-103.0	-100.3
CC(=O)N(C)CBr + methane, C = ethane, CC + CN(C=O)CBr	exchange of groups with methane	32.8	29.2
OCCC=Cc1cccc(Br)c1 + hydrogen bromide, Br = OCCCC(Br)c1cccc(Br)c1	addition of hydrogen bromide to the C=C bond	-56.5	-9.2
OCCC=Cc1cccc(Br)c1 + hydrogen chloride, Cl = OCCCC(Cl)c1cccc(Br)c1	addition of hydrogen chloride to the C=C bond	-46.6	0.6
OCCC=Cc1cccc(Br)c1 + hydrogen, [H][H] = OCCCCc1cccc(Br)c1	hydrogenation of the C=C bond	-105.0	-66.9
OCCC=Cc1cccc(Br)c1 + water, O = OCCCC(O)c1cccc(Br)c1	addition of water to the C=C bond	-33.6	20.2
OCCC=Cc1cccc(Br)c1 + 1,3-butadiene, C=CC=C = OCCC1CC=CCC1c1cccc(Br)c1	Diels-Alder reaction with 1,3-butadiene	-148.5	-83.1
OCCC=Cc1cccc(Br)c1 + methane, C = C=CCCO + Cc1cccc(Br)c1	exchange of groups with methane	28.5	16.6
OCCC=Cc1cccc(Br)c1 + methane, C = CC=Cc1cccc(Br)c1 + ethanol, CCO	exchange of groups with methane	13.9	2.8
OCCC=Cc1cccc(Br)c1 + chlorine, ClCl = OCC(Cl)C=Cc1cccc(Br)c1 + hydrogen chloride, Cl	chlorination of a saturated carbon	-128.1	-124.7
O=[N+]([O-])CC1CCCC1 + chlorine, ClCl = O=[N+]([O-])C(Cl)C1CCCC1 + hydrogen chloride, Cl	chlorination of a saturated carbon	-108.2	-104.6
O=[N+]([O-])CC1CCCC1 + 3 hydrogen, [H][H] = aminomethylcyclopentane, NCC1CCCC1 + 2 water, O	reduction of the nitro group with hydrogen	-425.6	-410.9
O=[N+]([O-])CC1CCCC1 + chlorine, ClCl = O=[N+]([O-])CC1CCC(Cl)C1 + hydrogen chloride, Cl	chlorination of a saturated carbon	-132.9	-126.5
O=[N+]([O-])CC1CCCC1 + methane, C = methylcyclopentane, CC1CCCC1 + nitromethane, C[N+](=O)[O-]	exchange of groups with methane	21.9	11.2
COC(=O)CCC(C)S + chlorine, ClCl = COC(=O)C(Cl)CC(C)S + hydrogen chloride, Cl	chlorination of a saturated carbon	-106.5	-104.5
COC(=O)CCC(C)S + water, O = CC(S)CCC(=O)O + methanol, CO	hydrolysis of the C(=O)-O bond	20.4	15.0
COC(=O)CCC(C)S + methane, C = CCC(C)S + methyl acetate, COC(C)=O	exchange of groups with methane	14.9	1.9
COC(=O)CCC(C)S + chlorine, ClCl = COC(=O)CCC(C)(S)Cl + hydrogen chloride, Cl	chlorination of a saturated carbon	-122.2	-119.5
COC(=O)CCC(C)S + methane, C = CCCC(=O)OC + CCS	exchange of groups with methane	23.5	12.9
C=CC1CC(Cc2ccccc2)OC1=O + water, O = CC(O)C1CC(Cc2ccccc2)OC1=O	addition of water to the C=C bond	-64.0	-15.4
C=CC1CC(Cc2ccccc2)OC1=O + bromine, BrBr = O=C1OC(Cc2ccccc2)CC1C(Br)CBr	addition of bromine to the C=C bond	-125.8	-74.8
C=CC1CC(Cc2ccccc2)OC1=O + 1,3-butadiene, C=CC=C = O=C1OC(Cc2ccccc2)CC1C1CC=CCC1	Diels-Alder reaction with 1,3-butadiene	-170.4	-107.1
C=CC1CC(Cc2ccccc2)OC1=O + chlorine, ClCl = C=CC1CC(C(Cl)c2ccccc2)OC1=O + hydrogen chloride, Cl	chlorination of a saturated carbon	-113.7	-111.9
C=CC1CC(Cc2ccccc2)OC1=O + chlorine, ClCl = C=CC1C(=O)OC(Cc2ccccc2)C1Cl + hydrogen chloride, Cl	chlorination of a saturated carbon	-119.3	-119.1
C=CC1CC(Cc2ccccc2)OC1=O + methane, C = ethylene, C=C + CC1CC(Cc2ccccc2)OC1=O	exchange of groups with methane	17.1	12.3
C=CC1CC(Cc2ccccc2)OC1=O + methane, C = C=CC1CC(C)OC1=O + toluene, Cc1ccccc1	exchange of groups with methane	15.4	0.0
C=CC1CC(Cc2ccccc2)OC1=O + hydrogen bromide, Br = CC(Br)C1CC(Cc2ccccc2)OC1=O	addition of hydrogen bromide to the C=C bond	-79.4	-34.9
C=Cc1cscc1OC + hydrogen bromide, Br = COc1cscc1C(C)Br	addition of hydrogen bromide to the C=C bond	-70.1	-25.4
C=Cc1cscc1OC + nitric acid, O[N+](=O)[O-] = C=Cc1c(OC)csc1[N+](=O)[O-] + water, O	nitration of the aromatic ring with nitric acid	-104.0	-98.9
C=Cc1cscc1OC + hydrogen bromide, Br = COc1cscc1CCBr	addition of hydrogen bromide to the C=C bond	-66.3	-23.3
C=Cc1cscc1OC + hydrogen chloride, Cl = COc1cscc1CCCl	addition of hydrogen chloride to the C=C bond	-57.0	-14.5
C=Cc1cscc1OC + water, O = COc1cscc1CCO	addition of water to the C=C bond	-32.0	15.4
C=Cc1cscc1OC + nitric acid, O[N+](=O)[O-] = C=Cc1csc([N+](=O)[O-])c1OC + water, O	nitration of the aromatic ring with nitric acid	-91.2	-87.2
C=Cc1cscc1OC + bromine, BrBr = COc1cscc1C(Br)CBr	addition of bromine to the C=C bond	-112.8	-64.9
C=Cc1cscc1OC + chlorine, ClCl = C=Cc1c(OC)csc1Cl + hydrogen chloride, Cl	chlorination of the aromatic ring	-108.3	-106.8
Cc1cc(NOC(C)C)cnc1[N+](=O)[O-] + chlorine, ClCl = Cc1c([N+](=O)[O-])ncc(NOC(C)C)c1Cl + hydrogen chloride, Cl	chlorination of the aromatic ring	-118.4	-117.0
Cc1cc(NOC(C)C)cnc1[N+](=O)[O-] + chlorine, ClCl = CC(C)ONc1cnc([N+](=O)[O-])c(CCl)c1 + hydrogen chloride, Cl	chlorination of a saturated carbon	-108.7	-104.5
Cc1cc(NOC(C)C)cnc1[N+](=O)[O-] + nitric acid, O[N+](=O)[O-] = Cc1c([N+](=O)[O-])ncc(NOC(C)C)c1[N+](=O)[O-] + water, O	nitration of the aromatic ring with nitric acid	-99.0	-92.1
Cc1cc(NOC(C)C)cnc1[N+](=O)[O-] + 3 hydrogen, [H][H] = Cc1cc(NOC(C)C)cnc1N + 2 water, O	reduction of the nitro group with hydrogen	-485.2	-472.1
Cc1cc(NOC(C)C)cnc1[N+](=O)[O-] + chlorine, ClCl = Cc1cc(NOC(C)C)c(Cl)nc1[N+](=O)[O-] + hydrogen chloride, Cl	chlorination of the aromatic ring	-128.8	-126.1
Cc1cc(NOC(C)C)cnc1[N+](=O)[O-] + nitric acid, O[N+](=O)[O-] = Cc1cc(NOC(C)C)c([N+](=O)[O-])nc1[N+](=O)[O-] + water, O	nitration of the aromatic ring with nitric acid	-117.5	-110.4
Cc1cc(NOC(C)C)cnc1[N+](=O)[O-] + methane, C = ethane, CC + CCONc1cnc([N+](=O)[O-])c(C)c1	exchange of groups with methane	29.8	25.2
Cc1cc(NOC(C)C)cnc1[N+](=O)[O-] + chlorine, ClCl = Cc1cc(NOC(C)CCl)cnc1[N+](=O)[O-] + hydrogen chloride, Cl	chlorination of a saturated carbon	-114.6	-110.9
CNC1NC(N)(C(F)F)CC1C + methane, C = CNC1NC(C)(N)CC1C + FCF	exchange of groups with methane	42.5	34.8
CNC1NC(N)(C(F)F)CC1C + chlorine, ClCl = CNC1NC(N)(C(F)F)C(Cl)C1C + hydrogen chloride, Cl	chlorination of a saturated carbon	-123.1	-120.5
CNC1NC(N)(C(F)F)CC1C + chlorine, ClCl = CNC1NC(N)(C(F)F)CC1(C)Cl + hydrogen chloride, Cl	chlorination of a saturated carbon	-128.0	-124.7
CSC1CCCC([N+](=O)[O-])N1 + hydrogen peroxide, OO = CS(=O)C1CCCC([N+](=O)[O-])N1 + water, O	oxidation of the sulfur atom with hydrogen peroxide	-205.9	-200.3
CSC1CCCC([N+](=O)[O-])N1 + chlorine, ClCl = CSC1CC(Cl)CC([N+](=O)[O-])N1 + hydrogen chloride, Cl	chlorination of a saturated carbon	-126.3	-124.2
CSC1CCCC([N+](=O)[O-])N1 + 3 hydrogen, [H][H] = CSC1CCCC(N)N1 + 2 water, O	reduction of the nitro group with hydrogen	-430.9	-417.6
CSC1CCCC([N+](=O)[O-])N1 + chlorine, ClCl = O=[N+]([O-])C1CCCC(SCCl)N1 + hydrogen chloride, Cl	chlorination of a saturated carbon	-102.0	-99.6
CP(C)C1CC2CCCCSC21 + hydrogen, [H][H] = CC1CCCCSC1CP(C)C	opening of the four-membered ring with hydrogen	-118.8	-85.3
CP(C)C1CC2CCCCSC21 + hydrogen peroxide, OO = CP(C)C1CC2CCCCS(=O)C21 + water, O	oxidation of the sulfur atom with hydrogen peroxide	-216.3	-210.5
CP(C)C1CC2CCCCSC21 + chlorine, ClCl = CP(C)C1C(Cl)C2CCCCSC21 + hydrogen chloride, Cl	chlorination of a saturated carbon	-128.9	-125.5
CP(C)C1CC2CCCCSC21 + hydrogen, [H][H] = CP(C)C1CCCCCCSC1	opening of the four-membered ring with hydrogen	-86.9	-51.5
CP(C)C1CC2CCCCSC21 + chlorine, ClCl = CP(C)C1CC2CCCC(Cl)SC21 + hydrogen chloride, Cl	chlorination of a saturated carbon	-123.1	-119.7